Geometry (computed, isolated molecules, Å, at the energy minimum)

29
C13H12ClNO2
Cl -3.49 -3.12 -3.92
H 1.03 -2.04 -2.56
O 2.08 2.54 1.25
C -1.78 3.13 0.89
H 3.98 2.16 2.90
H -2.02 3.98 1.51
C 0.66 -1.00 -0.16
H 1.97 -0.52 1.80
C -0.02 -2.01 -2.31
C 2.32 1.47 1.76
C 0.51 0.23 0.64
O 1.68 -1.67 -0.05
N 1.50 0.36 1.63
H 3.32 0.60 3.47
H -0.19 2.48 2.11
C -2.31 -2.48 -2.83
C -1.76 -1.45 -0.74
C -0.41 -1.46 -1.09
H -2.36 2.98 -0.01
H -3.76 -1.99 -1.33
C -0.78 2.30 1.22
C -2.72 -1.97 -1.60
C -0.47 1.14 0.41
H -1.10 0.96 -0.45
H -2.07 -1.07 0.22
C -0.97 -2.50 -3.19
H -0.68 -2.91 -4.15
C 3.55 1.21 2.59
H 4.28 0.67 1.99

Structure: C=C/C=C(\NC(C)=O)C(=O)c1ccc(Cl)cc1

28
C10H11F3O2S2
H -1.07 -2.24 1.22
C 0.76 -1.03 2.80
C -0.93 1.57 0.62
F 2.29 0.69 -2.85
H 1.66 -1.60 -1.63
S 2.49 -1.10 2.20
C -1.03 -1.17 1.06
C -1.79 0.77 -0.15
H 0.45 -2.04 3.05
C -0.17 -0.39 1.82
C -3.39 0.66 -1.87
H 0.54 1.61 2.16
C 2.97 0.85 -1.71
H 0.84 -0.45 3.72
S 2.32 -2.23 0.52
O 3.18 -0.30 -1.06
O -2.52 1.43 -1.08
C -0.13 0.99 1.59
H -3.89 1.35 -2.54
H -4.14 0.14 -1.26
F 4.15 1.38 -2.00
C -1.84 -0.60 0.07
F 2.29 1.74 -0.97
H 1.19 -0.35 -0.44
H -2.49 -1.23 -0.51
H -2.84 -0.08 -2.46
C 1.98 -1.03 -0.76
H -0.90 2.63 0.43

Structure: COc1ccc(CSSCOC(F)(F)F)cc1

44
C13H25N4OP
H -0.95 -4.15 2.00
H 2.38 0.09 -2.16
C 1.81 3.84 -0.98
H -0.47 -2.74 0.23
H 1.09 -0.78 -4.12
H -3.50 2.34 0.12
H -1.90 -2.94 2.89
H 3.17 -1.46 -0.11
H -2.44 3.72 -1.55
C -1.94 3.44 -0.62
N -1.73 -1.24 0.83
C 0.92 0.22 -3.72
C 1.06 1.69 -1.71
N -1.99 -0.28 1.86
C 0.52 -0.74 -1.44
H -0.14 0.45 -3.83
C -0.49 3.20 -0.93
H -0.22 -2.97 4.74
H -2.45 -1.95 0.90
H -1.34 -0.43 2.62
C 2.11 2.58 -1.50
H -2.34 1.45 -0.60
H -0.91 -4.58 4.47
H 2.59 -2.08 1.44
C 1.31 0.30 -2.25
H -2.03 4.28 0.07
P 0.91 -0.70 0.37
H 1.49 0.93 -4.32
H -0.54 -0.52 -1.52
C 0.50 4.15 -0.68
O -0.06 -2.30 2.21
H -1.82 0.64 1.47
H 2.06 -2.84 -0.07
C -0.43 -1.87 0.91
N -2.50 2.25 0.01
H 3.12 2.30 -1.72
C -0.89 -3.33 2.73
H 0.23 5.10 -0.24
H 2.60 4.55 -0.79
C 2.31 -1.89 0.41
C -0.29 -3.80 4.03
N -0.21 2.00 -1.45
H 0.71 -4.20 3.87
H 0.70 -1.74 -1.84

Structure: CCO[C@@H](NN)[P@@](C)C[C@@H](C)c1cccc(CN)n1

44
C13H25N4OP
N -0.20 0.18 2.73
H -2.58 -2.69 0.94
H -1.64 -4.37 -0.52
H -3.59 -0.32 -0.89
H -1.55 -0.20 4.13
H -3.14 1.31 -0.38
N -0.87 0.52 3.95
C 2.51 -0.96 0.33
H 0.07 2.21 -0.73
C -0.70 -3.83 -0.52
H 0.99 1.65 -2.79
C 1.69 0.82 -2.92
H 2.99 2.09 -3.85
N 0.49 -0.76 -1.57
H -1.12 3.51 -0.61
H -0.11 -4.19 0.32
C -0.86 0.65 1.54
H -1.10 -2.26 1.77
H 1.31 0.23 -3.76
C 1.35 -1.71 0.46
H 0.61 3.86 -0.46
C -0.95 -2.32 -0.40
H -0.14 0.54 0.72
C 1.62 -0.05 -1.69
N 3.02 1.38 -3.13
C -1.72 -2.02 0.89
C -2.79 0.28 -0.46
C 0.35 -1.56 -0.51
C -0.27 2.94 1.28
H -1.93 0.25 -1.13
H 3.53 0.51 -0.89
H -0.16 -4.06 -1.44
O -1.29 2.00 1.62
H 0.69 2.61 1.69
H 3.29 -1.04 1.07
C -0.17 3.14 -0.22
P -2.41 -0.33 1.23
H 0.74 0.55 2.79
H -0.54 3.87 1.77
H 1.21 -2.37 1.30
H 3.66 0.67 -3.45
H -1.38 1.38 3.80
H -1.55 -2.01 -1.26
C 2.65 -0.10 -0.76

Structure: CCO[C@@H](NN)[P@@](C)C[C@H](C)c1cccc(CN)n1

44
C13H25N4OP
N 0.43 -1.39 -1.24
H -1.12 -1.28 0.84
H -0.40 1.71 3.32
H -2.87 -1.48 0.81
H -0.78 2.44 1.36
H -2.25 0.20 2.84
H 0.38 0.41 -4.65
H 1.67 2.78 2.39
C 0.40 -0.10 -3.70
H 2.55 -0.05 -3.48
O 0.16 0.63 1.64
H -3.01 1.79 2.59
H 2.56 1.30 2.68
C -2.02 -1.01 0.30
H -2.94 -3.44 -0.59
C 2.81 -1.22 -1.00
H 3.58 -0.45 0.73
H -1.74 -0.28 -3.54
H 0.51 0.22 3.59
N 1.26 2.53 -0.18
C 1.57 -1.00 -1.82
H 1.95 -0.37 0.64
C -2.92 0.77 2.20
C -1.97 -1.57 -1.13
H -2.02 -3.51 -2.10
C 0.44 1.11 2.95
H -2.84 -1.19 -1.68
H -3.91 0.32 2.22
C 1.60 -0.36 -3.05
C -0.62 1.50 0.82
H 3.70 -1.05 -1.61
H -1.17 -3.49 -0.56
C 1.73 1.90 3.02
H 2.02 1.86 -0.13
H 1.92 2.21 4.05
H 2.82 -2.27 -0.67
H 1.41 3.13 -0.99
H 0.17 1.02 -0.97
N 0.02 1.85 -0.41
C -0.73 -1.13 -1.85
C -0.79 -0.48 -3.08
C -2.03 -3.10 -1.10
N 2.80 -0.26 0.10
P -2.33 0.81 0.45

Structure: CCO[C@@H](NN)[P@](C)C[C@H](C)c1cccc(CN)n1